Tautomers (calculated, gas phase, 298.15 K, ±0.5 kcal/mol)

tautomer A: tautomer B; ΔH (A to B) (kcal/mol); ΔG (A to B) (kcal/mol)
CC(C)OC(O)=CP(C)C: CC(C)OC(=O)CP(C)C; -22.2; -22.1
CC(C)OC(O)C=S: CC(C)OC(=O)CS; -28.4; -28.6
CC(C)OC(O)=CS: CC(C)OC(=O)CS; -20.7; -21.5
CC(C)OC(O)=CS(C)(=O)=O: CC(C)OC(=O)CS(C)(=O)=O; -15.4; -15.9
CC(C)OC(O)=C[SiH3]: CC(C)OC(=O)C[SiH3]; -22.6; -22.5
CC(C)OC(O)=C[Si](C)(C)C: CC(C)OC(=O)C[Si](C)(C)C; -24.4; -24.2
CC(C)OC(O)=Cc1ccc(C#N)cc1: CC(C)OC(=O)Cc1ccc(C#N)cc1; -20.9; -21.0
CC(C)OC(O)=Cc1ccc(C(F)(F)F)cc1: CC(C)OC(=O)Cc1ccc(C(F)(F)F)cc1; -21.5; -21.5
CC(C)OC(O)=Cc1ccc(F)cc1: CC(C)OC(=O)Cc1ccc(F)cc1; -22.5; -22.5
CC(C)OC(O)=Cc1ccc(N)cc1: CC(C)OC(=O)Cc1ccc(N)cc1; -23.3; -23.3
CC(C)OC(O)=Cc1ccc([N+](=O)[O-])cc1: CC(C)OC(=O)Cc1ccc([N+](=O)[O-])cc1; -20.7; -20.7
CC(C)OC(O)=Cc1ccco1: CC(C)OC(=O)Cc1ccco1; -18.3; -18.7
CC(C)OC(O)=Cc1cccs1: CC(C)OC(=O)Cc1cccs1; -21.4; -21.4